# Geometry and vibrations (computed, gas phase, Å, at the energy minimum)

## NC(=O)C(=S)CC(F)(F)F, C4H4F3NOS

Harmonic vibrations (cm^-1): 38, 50, 68, 119, 242, 280, 313, 336, 398, 403, 479, 519, 541, 572, 594, 660, 726, 802, 859, 908, 1050, 1101, 1170, 1194, 1264, 1293, 1331, 1370, 1389, 1464, 1607, 1755, 3096, 3165, 3594, 3735
Zero-point energy: 55.0 kcal/mol
Entropy at 298.15 K (vibrations below 60 cm^-1 counted as 60): 418.2 J/(mol K)
Rotational constants (GHz): 1.656, 0.864, 0.670

14
C4H4F3NOS
C -1.7364 -0.7042 -0.5042
H -1.3190 1.1479 0.4129
C -1.1222 0.0987 0.6215
C 0.3615 -0.1282 0.7051
H -1.6073 -0.2137 1.5417
H 2.8430 -0.3310 0.0922
F -1.1432 -0.4577 -1.6753
F -3.0319 -0.4100 -0.6348
C 1.1848 0.8378 -0.1359
F -1.6453 -2.0193 -0.2842
H 3.0531 1.1154 -0.8574
N 2.4572 0.4701 -0.3737
S 1.0290 -1.2724 1.6336
O 0.6767 1.8666 -0.5415

## NC(=O)C(=S)CC1CC1, C6H9NOS

Harmonic vibrations (cm^-1): 40, 60, 95, 140, 255, 289, 318, 366, 394, 445, 483, 541, 617, 710, 770, 786, 817, 846, 892, 942, 987, 1049, 1069, 1086, 1103, 1142, 1176, 1206, 1224, 1250, 1294, 1326, 1382, 1407, 1470, 1479, 1518, 1603, 1748, 3063, 3123, 3145, 3151, 3161, 3233, 3247, 3585, 3729
Zero-point energy: 91.2 kcal/mol
Entropy at 298.15 K (vibrations below 60 cm^-1 counted as 60): 405.7 J/(mol K)
Rotational constants (GHz): 1.978, 1.030, 0.771

18
C6H9NOS
H -3.2338 -0.1586 -1.1086
O 1.7982 -1.2445 -0.1650
H -2.4071 -1.6244 -0.4121
H 3.0132 1.5503 0.6083
H -1.5606 1.3172 -0.0013
H -1.1027 0.4634 -2.2960
C 1.8929 -0.1228 0.3010
N 2.9367 0.7003 0.0783
C -2.3134 -0.6109 -0.7730
H -0.2821 -1.0030 -1.5847
C -0.5223 -0.2846 1.0802
C -1.3060 0.2693 -0.0921
H -0.3310 -1.3443 0.9119
H -1.0835 -0.1507 2.0030
C 0.7872 0.4331 1.1898
S 1.0224 1.7202 2.1504
H 3.7309 0.3306 -0.4097
C -1.0391 -0.2406 -1.4805

## NC(=O)C(=S)CC1CCC1, C7H11NOS

Harmonic vibrations (cm^-1): 34, 51, 63, 107, 156, 258, 288, 314, 351, 389, 440, 467, 536, 605, 639, 715, 758, 782, 806, 876, 911, 938, 966, 980, 1020, 1062, 1098, 1115, 1176, 1198, 1216, 1256, 1258, 1266, 1272, 1281, 1316, 1326, 1371, 1384, 1469, 1483, 1491, 1518, 1599, 1749, 3053, 3056, 3057, 3071, 3077, 3114, 3120, 3121, 3136, 3587, 3735
Zero-point energy: 109.3 kcal/mol
Entropy at 298.15 K (vibrations below 60 cm^-1 counted as 60): 429.4 J/(mol K)
Rotational constants (GHz): 1.809, 0.725, 0.600

21
C7H11NOS
C 0.3769 0.2880 -1.6271
C 0.2181 0.7945 2.3892
H 0.9582 -0.8495 0.1414
H 1.1805 1.0117 -1.5091
C -0.1844 -1.7823 -1.4582
H -1.9975 -0.1259 -0.0815
H 0.3115 -0.9662 -3.5130
S -1.3618 2.4324 0.8350
N 0.6654 1.9254 2.9675
H 1.6961 -1.2562 -2.4445
C 0.6456 -0.9731 -2.4785
H 1.2745 1.8470 3.7595
O 0.5586 -0.3251 2.7287
C -0.7666 0.9766 1.2395
C -1.0890 -0.2791 0.4989
H 0.2971 2.8139 2.6784
H -0.5229 0.8070 -1.9601
C 0.0581 -0.6472 -0.4394
H 0.1510 -2.7820 -1.1925
H -1.2341 -1.0896 1.2139
H -1.2350 -1.8202 -1.7480

## NC(=O)C(=S)COC(F)(F)F, C4H4F3NO2S

Harmonic vibrations (cm^-1): 21, 43, 60, 100, 146, 207, 244, 308, 327, 352, 440, 440, 477, 559, 610, 626, 628, 677, 734, 760, 899, 982, 1045, 1097, 1146, 1196, 1256, 1265, 1307, 1325, 1383, 1429, 1480, 1601, 1753, 3060, 3107, 3590, 3737
Zero-point energy: 57.8 kcal/mol
Entropy at 298.15 K (vibrations below 60 cm^-1 counted as 60): 441.7 J/(mol K)
Rotational constants (GHz): 1.842, 0.492, 0.417

15
C4H4F3NO2S
C -0.1033 1.8911 -2.0883
F -0.6110 1.0790 -3.0216
H -0.1197 -2.7613 2.9036
O -1.4476 -1.5319 1.1472
F -1.1229 2.6165 -1.6167
O 0.5399 1.2216 -1.1216
H -1.1052 0.8049 0.0766
C -0.2690 0.2978 -0.4067
N 0.3885 -2.0876 2.3624
C 0.5597 -0.3825 0.6400
C -0.2664 -1.3962 1.4154
S 2.1213 -0.0910 0.9211
H 1.3621 -1.9085 2.5313
H -0.6828 -0.4575 -1.0761
F 0.7564 2.7057 -2.6667

## NC(=O)C(=S)COc1ccccc1, C9H9NO2S

Harmonic vibrations (cm^-1): 33, 35, 40, 72, 177, 217, 265, 280, 308, 331, 365, 419, 450, 488, 514, 549, 611, 615, 636, 701, 710, 732, 762, 801, 830, 898, 976, 992, 996, 1014, 1024, 1046, 1096, 1106, 1132, 1170, 1196, 1250, 1280, 1296, 1337, 1359, 1375, 1400, 1470, 1492, 1533, 1599, 1639, 1652, 1749, 3053, 3100, 3184, 3191, 3205, 3210, 3215, 3588, 3736
Zero-point energy: 105.1 kcal/mol
Entropy at 298.15 K (vibrations below 60 cm^-1 counted as 60): 458.5 J/(mol K)
Rotational constants (GHz): 1.571, 0.378, 0.373

22
C9H9NO2S
H -1.7564 -0.8113 -0.1777
H 1.3375 -3.9764 -0.3136
O -0.7877 0.1607 1.3833
C -0.0668 -1.9679 0.4266
N 0.3850 -4.1278 -0.5936
H 0.1089 -4.9609 -1.0779
H 1.3343 4.1532 -1.2478
C 0.8958 3.3168 -0.7240
H -0.0281 2.3269 2.3952
C -1.1932 -1.0132 0.7355
H -1.8790 -1.5215 1.4136
H -0.2958 0.1998 -1.3125
H 0.6830 2.1097 -2.4823
C 0.6952 3.3734 0.6541
C -0.0335 1.0826 -0.7494
S 1.4714 -1.7255 0.8540
C -0.2327 1.1540 0.6251
C 0.1345 2.3009 1.3276
C 0.5293 2.1717 -1.4141
H 0.9766 4.2584 1.2070
C -0.5502 -3.2035 -0.3145
O -1.7280 -3.3002 -0.6146

## NC(=O)C(=S)Cc1ccc(F)cc1, C9H8FNOS

Harmonic vibrations (cm^-1): 26, 40, 56, 82, 152, 216, 282, 316, 340, 375, 390, 422, 429, 468, 491, 508, 553, 622, 645, 694, 731, 749, 807, 831, 851, 865, 904, 961, 983, 1036, 1064, 1100, 1117, 1178, 1200, 1218, 1265, 1283, 1314, 1322, 1343, 1385, 1450, 1474, 1549, 1602, 1644, 1656, 1748, 3079, 3142, 3180, 3201, 3215, 3217, 3589, 3734
Zero-point energy: 97.3 kcal/mol
Entropy at 298.15 K (vibrations below 60 cm^-1 counted as 60): 457.1 J/(mol K)
Rotational constants (GHz): 1.298, 0.398, 0.349

21
C9H8FNOS
H 3.3367 -0.2826 1.6806
C 2.6226 -0.2396 0.8720
H 1.3579 1.2278 1.7836
H 0.1069 -0.1504 -2.0654
H -3.8541 -1.6236 -0.1467
O -2.3520 -0.0917 -1.4479
C -0.5994 1.5561 -0.0555
H -0.9327 1.8221 -1.0567
C -2.4854 -0.1355 -0.2371
C 0.6107 0.6488 -0.1429
H -0.3532 2.4540 0.5053
S -2.0611 1.0403 2.2200
F 3.8658 -1.8501 -0.2979
H -3.4149 -0.9307 1.3960
C 0.8185 -0.1694 -1.2521
N -3.2871 -1.0056 0.4026
C 1.9196 -1.0165 -1.3121
C -1.7129 0.8344 0.6494
C 1.5168 0.6009 0.9158
H 2.0975 -1.6546 -2.1648
C 2.7996 -1.0340 -0.2462